## Proton affinities, calculated (isolated molecules, 298.15 K, ±0.5 kcal/mol)

### CC(=O)OC1CCCC1O

ion formed,atom,proton affinity (kcal/mol)
CC(=[OH+])OC1CCCC1O,O,209.5
CC(=O)[OH+]C1CCCC1O,O,188.5

### C=CC(NC=CBr)C(C)C

ion formed,atom,proton affinity (kcal/mol)
C=CC([NH2+]C=CBr)C(C)C,N,216.7

### CC(C)(C)c1cnc(Cc2ccccc2)nc1

ion formed,atom,proton affinity (kcal/mol)
CC(C)(C)c1cnc(Cc2ccccc2)[nH+]c1,N,229.7

### CCC1C(=O)NC1OC(C)=O

ion formed,atom,proton affinity (kcal/mol)
CCC1C(=[OH+])NC1OC(C)=O,O,206.4
CCC1C(=O)NC1OC(C)=[OH+],O,195.7

### C=C(C)C(C)(N)C#N

ion formed,atom,proton affinity (kcal/mol)
C=C(C)C(C)([NH3+])C#N,N,206.6
C=C(C)C(C)(N)C#[NH+],N,193.0

### CN(CBr)C(=O)CS(C)(=O)=O

ion formed,atom,proton affinity (kcal/mol)
CN(CBr)C(=[OH+])CS(C)(=O)=O,O,207.9